Calculated positions (Å), molecules relaxed and distorted. Atoms in the order of the SMILES, hydrogens last

**CC(=O)/C=C/[C@@H](O)C(C)=O**

12.4 kcal/mol higher:
C1: at (-2.897, 0.990, 1.930)
C2: at (-1.554, 0.510, 1.701)
O3: at (-0.676, 0.605, 2.704)
C4: at (-1.101, -0.050, 0.468)
C5: at (0.135, -0.500, 0.251)
C6: at (0.597, -1.075, -1.054)
O7: at (-0.445, -1.232, -1.967)
C8: at (1.693, -0.193, -1.661)
C9: at (2.898, 0.121, -0.826)
O10: at (1.544, 0.222, -2.789)
H11: at (-3.086, 1.788, 1.211)
H12: at (-3.076, 1.349, 2.938)
H13: at (-3.581, 0.175, 1.693)
H14: at (-1.846, -0.099, -0.314)
H15: at (0.853, -0.453, 1.063)
H16: at (1.070, -2.045, -0.849)
H17: at (-0.168, -0.749, -2.760)
H18: at (3.219, -0.751, -0.257)
H19: at (3.701, 0.474, -1.464)
H20: at (2.638, 0.902, -0.112)

Relaxed:
C1: at (-2.897, 0.990, 1.930)
C2: at (-1.474, 0.519, 1.792)
O3: at (-0.676, 0.605, 2.704)
C4: at (-1.101, -0.050, 0.468)
C5: at (0.135, -0.500, 0.251)
C6: at (0.597, -1.075, -1.054)
O7: at (-0.445, -1.232, -1.967)
C8: at (1.693, -0.193, -1.661)
C9: at (2.898, 0.121, -0.826)
O10: at (1.544, 0.222, -2.789)
H11: at (-3.086, 1.788, 1.211)
H12: at (-3.076, 1.349, 2.938)
H13: at (-3.581, 0.175, 1.693)
H14: at (-1.846, -0.099, -0.314)
H15: at (0.853, -0.453, 1.063)
H16: at (1.070, -2.045, -0.849)
H17: at (-0.168, -0.749, -2.760)
H18: at (3.219, -0.751, -0.257)
H19: at (3.701, 0.474, -1.464)
H20: at (2.638, 0.902, -0.112)

**CC#C/C=C/C=C\C=C\c1ccc(F)cc1**

Relaxed:
C1: at (-3.669, 3.486, 4.137)
C2: at (-3.030, 2.201, 3.877)
C3: at (-2.501, 1.136, 3.650)
C4: at (-1.894, -0.127, 3.417)
C5: at (-1.170, -0.418, 2.316)
C6: at (-0.565, -1.712, 2.110)
C7: at (0.182, -2.083, 1.044)
C8: at (0.519, -1.256, -0.090)
C9: at (1.276, -1.710, -1.109)
C10: at (1.681, -0.967, -2.300)
C11: at (2.411, -1.630, -3.292)
C12: at (2.819, -0.981, -4.451)
C13: at (2.490, 0.351, -4.607)
F14: at (2.879, 0.992, -5.720)
C15: at (1.773, 1.049, -3.650)
C16: at (1.373, 0.385, -2.501)
H17: at (-2.955, 4.300, 4.033)
H18: at (-4.484, 3.658, 3.435)
H19: at (-4.076, 3.515, 5.145)
H20: at (-2.031, -0.888, 4.177)
H21: at (-1.042, 0.351, 1.566)
H22: at (-0.732, -2.444, 2.892)
H23: at (0.574, -3.092, 1.027)
H24: at (0.146, -0.240, -0.110)
H25: at (1.627, -2.736, -1.060)
H26: at (2.661, -2.673, -3.153)
H27: at (3.381, -1.490, -5.220)
H28: at (1.540, 2.091, -3.810)
H29: at (0.817, 0.932, -1.751)

171.1 kcal/mol higher:
C1: at (-3.811, 3.476, 4.167)
C2: at (-2.982, 2.236, 3.824)
C3: at (-2.459, 1.100, 3.620)
C4: at (-1.829, -0.073, 3.535)
C5: at (-1.226, -0.368, 2.303)
C6: at (-0.648, -1.832, 2.056)
C7: at (0.102, -2.063, 0.967)
C8: at (0.441, -1.337, -0.055)
C9: at (1.271, -1.797, -1.157)
C10: at (1.646, -0.907, -2.383)
C11: at (2.351, -1.725, -3.289)
C12: at (2.732, -0.948, -4.578)
C13: at (2.516, 0.351, -4.656)
F14: at (2.925, 0.985, -5.674)
C15: at (1.628, 1.122, -3.651)
C16: at (1.312, 0.465, -2.537)
H17: at (-2.966, 4.374, 4.057)
H18: at (-4.534, 3.686, 3.470)
H19: at (-4.060, 3.549, 5.172)
H20: at (-2.048, -0.797, 4.129)
H21: at (-0.981, 0.433, 1.629)
H22: at (-0.820, -2.426, 2.898)
H23: at (0.538, -3.169, 1.111)
H24: at (0.047, -0.102, -0.075)
H25: at (1.461, -2.655, -0.998)
H26: at (2.699, -2.714, -3.181)
H27: at (3.363, -1.471, -5.282)
H28: at (1.598, 1.936, -3.911)
H29: at (0.825, 0.929, -1.717)

**C=C(C)C[C@@H](CC=O)OC**

122.3 kcal/mol higher:
C1: at (0.420, -2.298, -1.114)
C2: at (0.737, -1.355, -0.581)
C3: at (1.675, -1.318, 0.598)
C4: at (0.417, 0.096, -0.982)
C5: at (-0.590, 0.915, 0.165)
C6: at (-1.685, 0.035, 0.461)
C7: at (-2.648, -0.332, -0.540)
O8: at (-2.735, 0.248, -1.681)
O9: at (0.097, 1.331, 1.363)
C10: at (1.097, 2.460, 1.088)
H11: at (-0.359, -2.190, -2.035)
H12: at (0.657, -3.140, -0.732)
H13: at (1.347, -0.713, 1.614)
H14: at (2.072, -2.448, 0.806)
H15: at (2.650, -0.777, 0.458)
H16: at (-0.162, 0.114, -2.010)
H17: at (1.302, 0.771, -1.042)
H18: at (-1.023, 1.694, -0.505)
H19: at (-2.253, 0.690, 1.282)
H20: at (-1.386, -0.837, 1.000)
H21: at (-3.394, -1.073, -0.206)
H22: at (1.354, 2.571, 2.031)
H23: at (0.486, 3.278, 0.472)
H24: at (1.960, 2.104, 0.338)

Relaxed:
C1: at (0.319, -2.286, -1.159)
C2: at (0.793, -1.207, -0.528)
C3: at (1.750, -1.319, 0.622)
C4: at (0.380, 0.176, -0.954)
C5: at (-0.526, 0.916, 0.041)
C6: at (-1.696, 0.075, 0.509)
C7: at (-2.678, -0.297, -0.562)
O8: at (-2.654, 0.118, -1.697)
O9: at (0.147, 1.312, 1.228)
C10: at (1.021, 2.402, 1.043)
H11: at (-0.364, -2.192, -1.993)
H12: at (0.614, -3.283, -0.862)
H13: at (1.328, -0.875, 1.523)
H14: at (2.007, -2.358, 0.819)
H15: at (2.670, -0.771, 0.403)
H16: at (-0.160, 0.120, -1.899)
H17: at (1.268, 0.787, -1.129)
H18: at (-0.908, 1.810, -0.464)
H19: at (-2.250, 0.621, 1.280)
H20: at (-1.347, -0.845, 0.983)
H21: at (-3.477, -0.989, -0.241)
H22: at (1.371, 2.699, 2.028)
H23: at (0.501, 3.245, 0.578)
H24: at (1.886, 2.141, 0.429)